Weakest bonds (computed, gas phase, 298.15 K, ±0.6 kcal/mol):

{"molecule": "COOC1CC(c2ccccc2)CO1", "weakest_bond": "O-O", "bond_dissociation_enthalpy_kcal_per_mol": 38.8}
{"molecule": "Cc1ccc(C(C)OO)cc1", "weakest_bond": "O-O", "bond_dissociation_enthalpy_kcal_per_mol": 46.1}